# Enthalpies of homolysis, calculated (gas phase, 298.15 K, some bonds left out, ±2 kJ/mol)

## C=CCC(OC)(OC)C(=O)OC

bond  radicals formed                 enthalpy of homolysis (kJ/mol)
C-H   [CH]=CCC(OC)(OC)C(=O)OC + [H]   464
C-H   C=[C]CC(OC)(OC)C(=O)OC + [H]    448
C-C   [CH]=C + [CH2]C(OC)(OC)C(=O)OC  423
C-H   [CH2]OC(=O)C(CC=C)(OC)OC + [H]  415
C-O   C=CCC([C]=O)(OC)OC + C[O]       412
C-H   [CH2]OC(CC=C)(OC)C(=O)OC + [H]  400
C-H   C=C[CH]C(OC)(OC)C(=O)OC + [H]   358
C-C   C=CC[C](OC)OC + CO[C]=O         354
C-O   C=CCC([O])(OC)C(=O)OC + [CH3]   338
C-O   C=CC[C](OC)C(=O)OC + C[O]       323
C-C   [CH2]C=C + CO[C](OC)C(=O)OC     269

## C=CCC(OC)(OC)C1CC1

bond  radicals formed               enthalpy of homolysis (kJ/mol)
C-H   [CH]=CCC(OC)(OC)C1CC1 + [H]   465
C-H   C=CCC(OC)(OC)C1[CH]C1 + [H]   454
C-H   C=CCC(OC)(OC)[C]1CC1 + [H]    454
C-H   C=[C]CC(OC)(OC)C1CC1 + [H]    452
C-C   [CH]=C + [CH2]C(OC)(OC)C1CC1  424
C-C   C=CC[C](OC)OC + [CH]1CC1      405
C-H   [CH2]OC(CC=C)(OC)C1CC1 + [H]  404
C-O   C=CC[C](OC)C1CC1 + C[O]       370
C-H   C=C[CH]C(OC)(OC)C1CC1 + [H]   359
C-O   C=CCC([O])(OC)C1CC1 + [CH3]   348
C-C   [CH2]C=C + CO[C](OC)C1CC1     305

## C=CCC(OC)(OC)OC(F)(F)F

bond  radicals formed                   enthalpy of homolysis (kJ/mol)
C-F   C=CCC(OC)(OC)O[C](F)F + [F]       530
C-H   [CH]=CCC(OC)(OC)OC(F)(F)F + [H]   465
C-H   C=[C]CC(OC)(OC)OC(F)(F)F + [H]    459
C-O   C=CCC([O])(OC)OC + F[C](F)F       438
C-C   [CH]=C + [CH2]C(OC)(OC)OC(F)(F)F  430
C-O   C=CC[C](OC)OC + [O]C(F)(F)F       425
C-H   [CH2]OC(CC=C)(OC)OC(F)(F)F + [H]  411
C-O   C=CC[C](OC)OC(F)(F)F + C[O]       383
C-H   C=C[CH]C(OC)(OC)OC(F)(F)F + [H]   367
C-O   C=CCC([O])(OC)OC(F)(F)F + [CH3]   366
C-C   [CH2]C=C + CO[C](OC)OC(F)(F)F     314

## C=CCC(OC)(OC)c1ccc(N)cc1

bond  radicals formed                     enthalpy of homolysis (kJ/mol)
C-H   C=CCC(OC)(OC)c1c[c]c(N)cc1 + [H]    473
C-H   C=CCC(OC)(OC)c1[c]cc(N)cc1 + [H]    471
C-H   [CH]=CCC(OC)(OC)c1ccc(N)cc1 + [H]   464
C-H   C=[C]CC(OC)(OC)c1ccc(N)cc1 + [H]    453
C-N   C=CCC(OC)(OC)c1cc[c]cc1 + [NH2]     437
C-C   [CH]=C + [CH2]C(OC)(OC)c1ccc(N)cc1  427
C-C   C=CC[C](OC)OC + Nc1cc[c]cc1         427
C-H   [CH2]OC(CC=C)(OC)c1ccc(N)cc1 + [H]  406
N-H   C=CCC(OC)(OC)c1ccc([NH])cc1 + [H]   379
C-H   C=C[CH]C(OC)(OC)c1ccc(N)cc1 + [H]   361
C-O   C=CCC([O])(OC)c1ccc(N)cc1 + [CH3]   351
C-O   C=CC[C](OC)c1ccc(N)cc1 + C[O]       340
C-C   [CH2]C=C + CO[C](OC)c1ccc(N)cc1     276

## C=CCC(OC)(OC)c1ccc(OC)cc1

bond  radicals formed                      enthalpy of homolysis (kJ/mol)
C-H   C=CCC(OC)(OC)c1[c]cc(OC)cc1 + [H]    472
C-H   C=CCC(OC)(OC)c1c[c]c(OC)cc1 + [H]    471
C-H   [CH]=CCC(OC)(OC)c1ccc(OC)cc1 + [H]   464
C-H   C=[C]CC(OC)(OC)c1ccc(OC)cc1 + [H]    453
C-O   C=CCC(OC)(OC)c1cc[c]cc1 + C[O]       427
C-C   [CH]=C + [CH2]C(OC)(OC)c1ccc(OC)cc1  427
C-C   C=CC[C](OC)OC + COc1cc[c]cc1         427
C-H   [CH2]Oc1ccc(C(CC=C)(OC)OC)cc1 + [H]  408
C-H   [CH2]OC(CC=C)(OC)c1ccc(OC)cc1 + [H]  404
C-H   C=C[CH]C(OC)(OC)c1ccc(OC)cc1 + [H]   362
C-O   C=CCC([O])(OC)c1ccc(OC)cc1 + [CH3]   351
C-O   C=CC[C](OC)c1ccc(OC)cc1 + C[O]       341
C-C   [CH2]C=C + CO[C](OC)c1ccc(OC)cc1     278
C-O   C=CCC(OC)(OC)c1ccc([O])cc1 + [CH3]   271

## C=CCC(OC)OC

bond  radicals formed        enthalpy of homolysis (kJ/mol)
C-H   [CH]=CCC(OC)OC + [H]   465
C-H   C=[C]CC(OC)OC + [H]    451
C-C   [CH]=C + [CH2]C(OC)OC  425
C-H   [CH2]OC(CC=C)OC + [H]  402
C-H   C=CC[C](OC)OC + [H]    402
C-O   C=CC[CH]OC + C[O]      372
C-H   C=C[CH]C(OC)OC + [H]   362
C-O   C=CCC([O])OC + [CH3]   346
C-C   [CH2]C=C + CO[CH]OC    310

## C=CCC(S)(OC)OC

bond  radicals formed           enthalpy of homolysis (kJ/mol)
C-H   [CH]=CCC(S)(OC)OC + [H]   464
C-H   C=[C]CC(S)(OC)OC + [H]    456
C-C   [CH]=C + [CH2]C(S)(OC)OC  420
C-H   [CH2]OC(S)(CC=C)OC + [H]  404
S-H   C=CCC([S])(OC)OC + [H]    374
C-H   C=C[CH]C(S)(OC)OC + [H]   359
C-O   C=CC[C](S)OC + C[O]       355
C-S   C=CC[C](OC)OC + [SH]      299
C-C   [CH2]C=C + CO[C](S)OC     298

## C=CCCC(C=O)(OC)OC

bond  radicals formed               enthalpy of homolysis (kJ/mol)
C-H   [CH]=CCCC(C=O)(OC)OC + [H]    465
C-H   C=[C]CCC(C=O)(OC)OC + [H]     453
C-C   [CH]=C + [CH2]CC(C=O)(OC)OC   418
C-H   [CH2]OC(C=O)(CCC=C)OC + [H]   412
C-H   C=CC[CH]C(C=O)(OC)OC + [H]    412
C-H   C=CCCC([C]=O)(OC)OC + [H]     375
C-H   C=C[CH]CC(C=O)(OC)OC + [H]    359
C-O   C=CCCC([O])(C=O)OC + [CH3]    326
C-C   C=CCC[C](OC)OC + [CH]=O       323
C-C   [CH2]C=C + [CH2]C(C=O)(OC)OC  315
C-O   C=CCC[C](C=O)OC + C[O]        304
C-C   [CH2]CC=C + CO[C](C=O)OC      302